# Tautomers (computed, isolated molecules, 298.15 K, ±1.9 to 4 kJ/mol)

| tautomer A | tautomer B | ΔH (A to B) (kJ/mol) | ΔG (A to B) (kJ/mol) |
| --- | --- | --- | --- |
| NC(O)=C1CCC2(C(=O)NC3CCCC3)CCOC2C1 | NC(=O)C1CCC2(C(=O)NC3CCCC3)CCOC2C1 | -99.7 | -97.2 |
| N=C(O)C1CCC2(C(=O)NC3CCCC3)CCOC2C1 | NC(=O)C1CCC2(C(=O)NC3CCCC3)CCOC2C1 | -52.4 | -47.6 |
| NC(=O)C1CCC2(C(O)=NC3CCCC3)CCOC2C1 | NC(=O)C1CCC2(C(=O)NC3CCCC3)CCOC2C1 | -58.4 | -55.7 |
| NC(O)=C1CCC2(C(O)=NC3CCCC3)CCOC2C1 | NC(=O)C1CCC2(C(=O)NC3CCCC3)CCOC2C1 | -163.9 | -162.8 |
| CC1(NC(=O)N=c2[nH]cns2)CCC2(NO)CCOC2(F)O1 | CC1(NC(=O)Nc2ncns2)CCC2(NO)CCOC2(F)O1 | -41.6 | -33.7 |
| CC1(NC(=O)N=c2nc[nH]s2)CCC2(NO)CCOC2(F)O1 | CC1(NC(=O)Nc2ncns2)CCC2(NO)CCOC2(F)O1 | -68.8 | -64.0 |
| CC1(NC(O)=Nc2ncns2)CCC2(NO)CCOC2(F)O1 | CC1(NC(=O)Nc2ncns2)CCC2(NO)CCOC2(F)O1 | -41.9 | -33.7 |
| CC1(N=C(O)Nc2ncns2)CCC2(NO)CCOC2(F)O1 | CC1(NC(=O)Nc2ncns2)CCC2(NO)CCOC2(F)O1 | -59.6 | -51.5 |
| NC1=CC([N+](=O)[O-])OC1O | NC1CC([N+](=O)[O-])OC1=O | -53.3 | -54.9 |
| NC1=C(O)OC(=[N+]([O-])O)C1 | NC1CC([N+](=O)[O-])OC1=O | -157.2 | -153.5 |
| NC1CC(=[N+]([O-])O)OC1=O | NC1CC([N+](=O)[O-])OC1=O | -69.0 | -67.0 |
| N=C1CC([N+](=O)[O-])OC1O | NC1CC([N+](=O)[O-])OC1=O | -65.3 | -67.5 |
| CCCC(O)=NC=CC(=O)O | CCCC(=O)N=CCC(=O)O | -9.7 | -12.1 |
| CCCC(=O)NC=CC(=O)O | CCCC(=O)N=CCC(=O)O | 44.2 | 42.2 |
| CCC=C(O)N=CCC(=O)O | CCCC(=O)N=CCC(=O)O | -57.9 | -57.8 |
| CCC=C(O)N=CC=C(O)O | CCCC(=O)N=CCC(=O)O | -80.8 | -85.2 |
| OC(O)=CCc1cccc(C(F)(F)F)c1 | O=C(O)CCc1cccc(C(F)(F)F)c1 | -107.8 | -105.1 |
| C=C(O)Oc1nc(F)cs1 | CC(=O)Oc1nc(F)cs1 | -92.7 | -96.5 |